**Isomers, calculated (gas phase, 298.15 K, from a machine-learned potential, ±0.3 kcal/mol)**

**C10H13NO2S**

isomer: relative enthalpy (kcal/mol)
- C[S@@](=O)[C@H](CC=O)Cc1ccncc1: 0.0
- C[S@@](=O)[C@@H](CC=O)Cc1ccncc1: 0.8

**C18H37BrNOPSSi**

- C[P@@]([C@@H](S)C(N)=O)[C@@]1(Br)CCCC[C@H]([Si](C)(C)C)C[C@H]1C(C)(C)C: 2.7
- C[P@@]([C@H](S)C(N)=O)[C@@]1(Br)CCCC[C@H]([Si](C)(C)C)C[C@@H]1C(C)(C)C: 1.6
- C[P@@]([C@@H](S)C(N)=O)[C@]1(Br)CCCC[C@@H]([Si](C)(C)C)C[C@H]1C(C)(C)C: 3.1
- C[P@@]([C@H](S)C(N)=O)[C@@]1(Br)CCCC[C@@H]([Si](C)(C)C)C[C@H]1C(C)(C)C: 0.0

**C14H16ClN5O2S**

- C#C[C@@H]1N[C@@H](C)CC[C@@](Cl)(C=O)[C@@H]1/N=C\CC(=O)c1nnns1: 4.8
- C#C[C@@H]1N[C@@H](C)CC[C@@](Cl)(C=O)[C@H]1/N=C\CC(=O)c1nnns1: 4.1
- C#C[C@@H]1N[C@@H](C)CC[C@@](Cl)(C=O)[C@H]1/N=C/CC(=O)c1nnns1: 0.0
- C#C[C@@H]1N[C@@H](C)CC[C@](Cl)(C=O)[C@@H]1/N=C\CC(=O)c1nnns1: 1.5

**C5H15O2PSi**

- CP(C)C[C@@H](O)[C@H](O)[SiH3]: 0.0
- CP(C)C[C@@H](O)[C@@H](O)[SiH3]: 0.0